Conformers of Clc1ccc(C=C(C2CC2)C2CC2)cc1 (calculated, gas phase, atoms numbered as in the SMILES, hydrogens last, ±0.004 eV)

conformer: shape | ΔE (eV)
1: C4-C5-C6-C7 37°; C6-C7-C8-C9 95°; C6-C7-C11-C12 112° | 0.000
2: C4-C5-C6-C7 -37°; C6-C7-C8-C9 -119°; C6-C7-C11-C12 83° | 0.035